# Conformers (computed, gas phase, atoms numbered as in the SMILES, hydrogens last, machine-learned potential, ±0.1 kcal/mol)

## CCOC(=O)[C@H](O)C(N)=O

{"conformer": "1", "shape": "C1-C2-O3-C4 -84°; C2-O3-C4-O5 -1°; O3-C4-C6-O7 7°; C4-C6-O7-H17 -125°; C4-C6-C8-N9 -53°; hydrogen bond O7-H···O10 1.95 Å; hydrogen bond N9-H···O5 2.12 Å", "relative_energy_kcal_per_mol": 0.00}
{"conformer": "2", "shape": "C1-C2-O3-C4 178°; C2-O3-C4-O5 3°; O3-C4-C6-O7 -168°; C4-C6-O7-H17 -6°; C4-C6-C8-N9 111°; hydrogen bond O7-H···O5 1.99 Å", "relative_energy_kcal_per_mol": 0.26}
{"conformer": "3", "shape": "C1-C2-O3-C4 82°; C2-O3-C4-O5 6°; O3-C4-C6-O7 -163°; C4-C6-O7-H17 -11°; C4-C6-C8-N9 116°; hydrogen bond O7-H···O5 2.01 Å", "relative_energy_kcal_per_mol": 0.28}
{"conformer": "4", "shape": "C1-C2-O3-C4 -84°; C2-O3-C4-O5 2°; O3-C4-C6-O7 -170°; C4-C6-O7-H17 -5°; C4-C6-C8-N9 108°; hydrogen bond O7-H···O5 1.98 Å", "relative_energy_kcal_per_mol": 0.55}

## O=C(O)CC/N=C\C1CCC1

{"conformer": "1", "shape": "O1-C2-O3-H12 0°; O1-C2-C4-C5 22°; C2-C4-C5-N6 71°; C4-C5-N6-C7 -126°; N6-C7-C8-C9 -176°", "relative_energy_kcal_per_mol": 0.00}
{"conformer": "2", "shape": "O1-C2-O3-H12 177°; O1-C2-C4-C5 -137°; C2-C4-C5-N6 -62°; C4-C5-N6-C7 -153°; N6-C7-C8-C9 -63°; hydrogen bond O3-H···N6 1.81 Å", "relative_energy_kcal_per_mol": 0.01}
{"conformer": "3", "shape": "O1-C2-O3-H12 177°; O1-C2-C4-C5 -138°; C2-C4-C5-N6 -62°; C4-C5-N6-C7 -150°; N6-C7-C8-C9 -69°; hydrogen bond O3-H···N6 1.81 Å", "relative_energy_kcal_per_mol": 0.03}
{"conformer": "4", "shape": "O1-C2-O3-H12 0°; O1-C2-C4-C5 -19°; C2-C4-C5-N6 -70°; C4-C5-N6-C7 135°; N6-C7-C8-C9 164°", "relative_energy_kcal_per_mol": 0.33}
{"conformer": "5", "shape": "O1-C2-O3-H12 177°; O1-C2-C4-C5 -138°; C2-C4-C5-N6 -62°; C4-C5-N6-C7 -148°; N6-C7-C8-C9 -75°; hydrogen bond O3-H···N6 1.81 Å", "relative_energy_kcal_per_mol": 0.95}

## Cc1ccc(CC#COc2ccccc2)cc1

{"conformer": "1", "shape": "C4-C5-C6-C7 172°; C8-O9-C10-C11 179°", "relative_energy_kcal_per_mol": 0.00}
{"conformer": "2", "shape": "C4-C5-C6-C7 -141°; C8-O9-C10-C11 3°", "relative_energy_kcal_per_mol": 0.43}
{"conformer": "3", "shape": "C4-C5-C6-C7 -110°; C8-O9-C10-C11 2°", "relative_energy_kcal_per_mol": 0.70}
{"conformer": "4", "shape": "C4-C5-C6-C7 -77°; C8-O9-C10-C11 180°", "relative_energy_kcal_per_mol": 0.79}
{"conformer": "5", "shape": "C4-C5-C6-C7 -78°; C8-O9-C10-C11 0°", "relative_energy_kcal_per_mol": 0.80}

## CC(C)N(C(=O)Nc1ccccc1)c1ccc2ccncc2c1

{"conformer": "1", "shape": "C1-C2-N4-C5 -86°; C2-N4-C5-O6 -4°; N4-C5-N7-C8 -180°; C5-N7-C8-C9 7°; C2-N4-C14-C15 -89°", "relative_energy_kcal_per_mol": 0.00}
{"conformer": "2", "shape": "C1-C2-N4-C5 147°; C2-N4-C5-O6 -4°; N4-C5-N7-C8 179°; C5-N7-C8-C9 -172°; C2-N4-C14-C15 -91°", "relative_energy_kcal_per_mol": 0.01}
{"conformer": "3", "shape": "C1-C2-N4-C5 68°; C2-N4-C5-O6 -4°; N4-C5-N7-C8 174°; C5-N7-C8-C9 -179°; C2-N4-C14-C15 -65°", "relative_energy_kcal_per_mol": 1.50}
{"conformer": "4", "shape": "C1-C2-N4-C5 59°; C2-N4-C5-O6 7°; N4-C5-N7-C8 -173°; C5-N7-C8-C9 0°; C2-N4-C14-C15 -114°", "relative_energy_kcal_per_mol": 1.53}

## O=C(c1cc([N+](=O)[O-])ns1)[C@H]1CO1

{"conformer": "1", "shape": "O1-C2-C3-C4 -8°; C4-C5-N6-O7 -1°; O1-C2-C11-C12 126°", "relative_energy_kcal_per_mol": 0.00}
{"conformer": "2", "shape": "O1-C2-C3-C4 174°; C4-C5-N6-O7 -178°; O1-C2-C11-C12 129°", "relative_energy_kcal_per_mol": 0.89}
{"conformer": "3", "shape": "O1-C2-C3-C4 -179°; C4-C5-N6-O7 -1°; O1-C2-C11-C12 -38°", "relative_energy_kcal_per_mol": 3.02}
{"conformer": "4", "shape": "O1-C2-C3-C4 2°; C4-C5-N6-O7 1°; O1-C2-C11-C12 -38°", "relative_energy_kcal_per_mol": 4.09}

## Oc1ccc2c(C3CC3)c[nH]c2c1

{"conformer": "1", "shape": "H14-O1-C2-C3 0°; C5-C6-C7-C8 -149°", "relative_energy_kcal_per_mol": 0.00}
{"conformer": "2", "shape": "H14-O1-C2-C3 0°; C5-C6-C7-C8 -35°", "relative_energy_kcal_per_mol": 0.63}
{"conformer": "3", "shape": "H14-O1-C2-C3 180°; C5-C6-C7-C8 -36°", "relative_energy_kcal_per_mol": 0.92}